**Conformers, computed (gas phase, atoms numbered as in the SMILES, hydrogens last, from a machine-learned potential, ±0.1 kcal/mol)**

**COc1ccc(/C=C\CC2CC2)cc1**

conformer	shape	ΔE (kcal/mol)
1	C1-O2-C3-C4 -180°; C5-C6-C7-C8 37°; C7-C8-C9-C10 138°; C8-C9-C10-C11 152°	0.00
2	C1-O2-C3-C4 -1°; C5-C6-C7-C8 41°; C7-C8-C9-C10 -110°; C8-C9-C10-C11 -83°	0.05
3	C1-O2-C3-C4 179°; C5-C6-C7-C8 144°; C7-C8-C9-C10 -137°; C8-C9-C10-C11 153°	0.09
4	C1-O2-C3-C4 180°; C5-C6-C7-C8 32°; C7-C8-C9-C10 -103°; C8-C9-C10-C11 33°	0.13
5	C1-O2-C3-C4 0°; C5-C6-C7-C8 -140°; C7-C8-C9-C10 128°; C8-C9-C10-C11 -84°	0.18

**CC(=O)NCC[C@H](C)NC(C)=O**

conformer	shape	ΔE (kcal/mol)
1	C1-C2-N4-C5 -176°; C2-N4-C5-C6 81°; N4-C5-C6-C7 58°; C5-C6-C7-C8 -178°; C6-C7-N9-C10 -96°; hydrogen bond N4-H···O12 2.06 Å	0.00
2	C1-C2-N4-C5 -179°; C2-N4-C5-C6 -95°; N4-C5-C6-C7 64°; C5-C6-C7-C8 -177°; C6-C7-N9-C10 63°; hydrogen bond N9-H···O3 2.10 Å	1.90
3	C1-C2-N4-C5 175°; C2-N4-C5-C6 -80°; N4-C5-C6-C7 -60°; C5-C6-C7-C8 -155°; C6-C7-N9-C10 -104°; hydrogen bond N4-H···O12 2.03 Å	2.19
4	C1-C2-N4-C5 -176°; C2-N4-C5-C6 -102°; N4-C5-C6-C7 82°; C5-C6-C7-C8 63°; C6-C7-N9-C10 -75°; hydrogen bond N9-H···O3 2.07 Å	2.30
5	C1-C2-N4-C5 172°; C2-N4-C5-C6 -120°; N4-C5-C6-C7 51°; C5-C6-C7-C8 174°; C6-C7-N9-C10 -121°	2.67

**NC(=O)c1cccc(CCCc2ccccc2)c1**

conformer	shape	ΔE (kcal/mol)
1	H19-N1-C2-O3 -162°; N1-C2-C4-C5 -163°; C7-C8-C9-C10 71°; C8-C9-C10-C11 51°; C9-C10-C11-C12 54°	0.00
2	H19-N1-C2-O3 -160°; N1-C2-C4-C5 24°; C7-C8-C9-C10 71°; C8-C9-C10-C11 61°; C9-C10-C11-C12 60°	0.50
3	H19-N1-C2-O3 10°; N1-C2-C4-C5 153°; C7-C8-C9-C10 -124°; C8-C9-C10-C11 58°; C9-C10-C11-C12 -84°	0.56
4	H19-N1-C2-O3 -161°; N1-C2-C4-C5 -167°; C7-C8-C9-C10 -71°; C8-C9-C10-C11 -60°; C9-C10-C11-C12 -58°	0.73
5	H19-N1-C2-O3 -10°; N1-C2-C4-C5 -161°; C7-C8-C9-C10 -110°; C8-C9-C10-C11 62°; C9-C10-C11-C12 61°	1.38